## Calculated isomers (gas phase, 298.15 K)

### C13H22O (±3 kJ/mol)

| isomer | ΔH relative to the lowest isomer listed (kJ/mol) |
| --- | --- |
| C=C[C@H](OC/C=C/C1CCC1)C(C)C | 266 |
| CO[C@H]1CC[C@H](C2CC2)[C@@H](C2CC2)C1 | 227 |
| C1CC[C@H]2OC[C@@H]3CCCC[C@@]32CC1 | 37 |
| C1CC[C@]23OCCC[C@H]2CCC[C@H]3C1 | 0 |

### C9H16N6OS (±1.1 kJ/mol)

| isomer | ΔH relative to the lowest isomer listed (kJ/mol) |
| --- | --- |
| NN[C@H]1C[C@H](Cc2cn[nH]n2)S[C@@H](C(N)=O)C1 | 9 |
| NN[C@H]1C[C@@H](Cc2cn[nH]n2)S[C@@H](C(N)=O)C1 | 7 |
| NN[C@H]1C[C@@H](Cc2cn[nH]n2)S[C@H](C(N)=O)C1 | 0 |

### C5H8O2 (±0.7 kJ/mol)

| isomer | ΔH relative to the lowest isomer listed (kJ/mol) |
| --- | --- |
| C=C[C@H](O)[C@@H]1CO1 | 2 |
| C=C[C@H](O)[C@H]1CO1 | 0 |

### C9H14O5S (±3 kJ/mol)

| isomer | ΔH relative to the lowest isomer listed (kJ/mol) |
| --- | --- |
| C=C[C@H](OC/C=C/S(C)(=O)=O)C(=O)OC | 136 |
| C=C[C@H](OC/C=C/S(C)(=O)=O)OC(C)=O | 92 |
| C=C[C@H](OC/C=C/CC(=O)O)S(C)(=O)=O | 79 |
| C=C[C@H](OC(=O)CCC(C)=O)S(C)(=O)=O | 0 |

### C14H15NO3 (±1.2 kJ/mol)

| isomer | ΔH relative to the lowest isomer listed (kJ/mol) |
| --- | --- |
| O=C1[C@@H](C2CC2)CC[C@H]1c1ccc([N+](=O)[O-])cc1 | 1 |
| O=C1[C@H](c2ccc([N+](=O)[O-])cc2)CC[C@H]1C1CC1 | 0 |

### C12H11FOS (±3 kJ/mol)

| isomer | ΔH relative to the lowest isomer listed (kJ/mol) |
| --- | --- |
| C=C[C@H](C=O)S/C=C/c1ccc(F)cc1 | 134 |
| CC#CCSC(=O)Cc1ccc(F)cc1 | 132 |
| Fc1ccc(COCc2cccs2)cc1 | 55 |
| F[C@H](Cc1cccs1)Oc1ccccc1 | 9 |
| O[C@H](Cc1cccs1)c1ccc(F)cc1 | 5 |
| OCCc1ccc(-c2ccc(F)cc2)s1 | 0 |